# Bonds broken and formed (calculated, gas phase, 298.15 K, bond dissociation enthalpies in kJ/mol, ±2 kJ/mol)

FC(F)C1C=C1c1ccc(Cl)cc1 + Cl -> FC(F)(Cl)C1C=C1c1ccc(Cl)cc1 + [H][H]
Broken: C-H in FC(F)C1C=C1c1ccc(Cl)cc1 421, Cl-H in Cl 431
Formed: C-Cl in FC(F)(Cl)C1C=C1c1ccc(Cl)cc1 360, H-H in [H][H] 435
ΔH = 852 - 795 = 57 kJ/mol

COc1c[nH]nc1Cl + Cl -> ClCOc1c[nH]nc1Cl + [H][H]
Broken: C-H in COc1c[nH]nc1Cl 410, Cl-H in Cl 431
Formed: C-Cl in ClCOc1c[nH]nc1Cl 349, H-H in [H][H] 435
ΔH = 841 - 784 = 57 kJ/mol